Conformers of CC(=O)CCC(=O)NCc1ccc(Cl)cc1 (calculated, isolated molecules, atoms numbered as in the SMILES, hydrogens last, ±0.1 kcal/mol):

conformer	shape	energy above the lowest (kcal/mol)
1	C1-C2-C4-C5 163°; C2-C4-C5-C6 -74°; C4-C5-C6-O7 -86°; C5-C6-N8-C9 -158°; C6-N8-C9-C10 77°; hydrogen bond N8-H···O3 2.14 Å	0.00
2	C1-C2-C4-C5 168°; C2-C4-C5-C6 -62°; C4-C5-C6-O7 -30°; C5-C6-N8-C9 -174°; C6-N8-C9-C10 107°	0.79
3	C1-C2-C4-C5 170°; C2-C4-C5-C6 -74°; C4-C5-C6-O7 -81°; C5-C6-N8-C9 -171°; C6-N8-C9-C10 -156°; hydrogen bond N8-H···O3 2.24 Å	2.56
4	C1-C2-C4-C5 177°; C2-C4-C5-C6 -176°; C4-C5-C6-O7 21°; C5-C6-N8-C9 -179°; C6-N8-C9-C10 -94°	3.37
5	C1-C2-C4-C5 -180°; C2-C4-C5-C6 179°; C4-C5-C6-O7 -9°; C5-C6-N8-C9 173°; C6-N8-C9-C10 -86°	3.43